Tautomeric equilibria, calculated (isolated molecules, 298.15 K, machine-learned potential, ±0.4 kcal/mol)

{"tautomer_a": "C=C(O)NC(C)CCCl", "tautomer_b": "CC(=O)NC(C)CCCl", "delta_h_a_to_b_kcal_per_mol": -25.8, "delta_g_a_to_b_kcal_per_mol": -26.4}
{"tautomer_a": "CC(O)=NC(C)CCCl", "tautomer_b": "CC(=O)NC(C)CCCl", "delta_h_a_to_b_kcal_per_mol": -10.9, "delta_g_a_to_b_kcal_per_mol": -11.2}
{"tautomer_a": "CC(O)=NC(C)CCF", "tautomer_b": "CC(=O)NC(C)CCF", "delta_h_a_to_b_kcal_per_mol": -11.5, "delta_g_a_to_b_kcal_per_mol": -11.9}
{"tautomer_a": "C=C(O)NC(C)CCF", "tautomer_b": "CC(=O)NC(C)CCF", "delta_h_a_to_b_kcal_per_mol": -25.5, "delta_g_a_to_b_kcal_per_mol": -26.4}
{"tautomer_a": "C=C(O)NC(C)CCS", "tautomer_b": "CC(=O)NC(C)CCS", "delta_h_a_to_b_kcal_per_mol": -24.3, "delta_g_a_to_b_kcal_per_mol": -24.8}
{"tautomer_a": "CC(O)=NC(C)CCS", "tautomer_b": "CC(=O)NC(C)CCS", "delta_h_a_to_b_kcal_per_mol": -11.6, "delta_g_a_to_b_kcal_per_mol": -11.7}
{"tautomer_a": "CC(O)=NC(C)CCS(C)(=O)=O", "tautomer_b": "CC(=O)NC(C)CCS(C)(=O)=O", "delta_h_a_to_b_kcal_per_mol": -10.9, "delta_g_a_to_b_kcal_per_mol": -12.2}
{"tautomer_a": "C=C(O)NC(C)CCS(C)(=O)=O", "tautomer_b": "CC(=O)NC(C)CCS(C)(=O)=O", "delta_h_a_to_b_kcal_per_mol": -26.5, "delta_g_a_to_b_kcal_per_mol": -27.4}